Computed positions (Å) and forces (eV/Å, ±0.009), one bond to hydrogen stretched or pressed. Atoms in the order of the SMILES, hydrogens last

| molecule | bond | relaxed length (Å) | length (Å) | force on H, away from its neighbour (eV/Å) | energy above the relaxed shape (eV) |
| --- | --- | --- | --- | --- | --- |
| NC[C@H](CC1CCC1)C(N)=O | N1–H12 | 1.011 | 1.314 | -5.325 | 1.109 |
| C[Si](C)(C)/C=C/C=C\C=C\C(F)(F)F | C8–H27 | 1.084 | 1.191 | -2.743 | 0.165 |
| C=C(C)[C@H]1N[C@@H]1c1ccc(C)cc1 | C12–H27 | 1.083 | 1.408 | -4.701 | 1.031 |

# NC[C@H](CC1CCC1)C(N)=O

N1: at (1.162, -0.375, -3.184); force (-0.876, -0.224, -4.635)
C2: at (-0.080, -0.283, -2.407); force (-0.218, -0.157, -0.254)
C3: at (0.194, 0.223, -0.984); force (0.133, 0.010, -0.032)
C4: at (-0.947, -0.114, -0.033); force (-0.035, -0.043, -0.023)
C5: at (-0.569, 0.037, 1.424); force (0.014, 0.022, 0.018)
C6: at (-1.554, -0.468, 2.501); force (0.024, -0.018, -0.034)
C7: at (-0.338, -0.951, 3.320); force (0.005, 0.022, 0.021)
C8: at (0.489, -0.925, 2.017); force (-0.022, -0.028, -0.019)
C9: at (0.474, 1.726, -0.997); force (-0.001, -0.002, 0.001)
N10: at (1.561, 2.091, -1.730); force (0.000, -0.022, -0.012)
O11: at (-0.214, 2.529, -0.393); force (0.000, 0.005, 0.002)
H12: at (0.894, -0.598, -4.451); force (1.033, 0.629, 5.194)
H13: at (1.710, -1.163, -2.862); force (-0.052, -0.260, -0.285)
H14: at (-0.600, -1.242, -2.334); force (-0.012, 0.013, 0.009)
H15: at (-0.749, 0.409, -2.919); force (-0.005, 0.002, 0.018)
H16: at (1.104, -0.279, -0.632); force (0.006, 0.007, 0.023)
H17: at (-1.245, -1.153, -0.205); force (-0.002, 0.012, 0.000)
H18: at (-1.808, 0.519, -0.260); force (0.013, -0.002, 0.000)
H19: at (-0.292, 1.070, 1.632); force (-0.003, -0.005, -0.001)
H20: at (-2.133, -1.314, 2.124); force (0.000, 0.008, 0.008)
H21: at (-2.228, 0.254, 2.954); force (-0.016, 0.005, 0.009)
H22: at (0.000, -0.180, 4.012); force (-0.007, -0.011, -0.007)
H23: at (-0.422, -1.895, 3.854); force (0.001, -0.004, -0.001)
H24: at (1.523, -0.591, 2.070); force (0.010, 0.006, 0.003)
H25: at (0.452, -1.894, 1.512); force (0.003, 0.015, 0.008)
H26: at (1.674, 3.076, -1.891); force (0.002, -0.001, 0.002)
H27: at (1.882, 1.437, -2.431); force (0.004, 0.020, -0.013)

# C[Si](C)(C)/C=C/C=C\C=C\C(F)(F)F

C1: at (-1.856, -1.764, 0.631); force (-0.019, -0.017, -0.003)
Si2: at (-2.551, -0.463, -0.513); force (0.010, -0.003, 0.004)
C3: at (-3.170, -1.251, -2.088); force (-0.010, -0.010, 0.003)
C4: at (-3.954, 0.444, 0.322); force (-0.021, -0.013, 0.013)
C5: at (-1.207, 0.758, -0.934); force (0.001, 0.027, -0.011)
C6: at (0.055, 0.692, -0.465); force (-0.004, -0.011, -0.003)
C7: at (1.085, 1.654, -0.808); force (0.079, 0.093, -0.047)
C8: at (2.367, 1.640, -0.383); force (1.541, 1.819, -0.800)
C9: at (2.945, 0.655, 0.508); force (0.044, 0.072, -0.033)
C10: at (4.225, 0.692, 0.890); force (0.039, -0.027, 0.034)
C11: at (4.825, -0.314, 1.809); force (-0.025, 0.036, -0.017)
F12: at (5.844, -0.962, 1.225); force (0.011, -0.006, 0.005)
F13: at (3.949, -1.238, 2.214); force (0.000, -0.008, 0.002)
F14: at (5.324, 0.270, 2.909); force (0.004, -0.012, -0.005)
H15: at (-1.034, -2.310, 0.166); force (0.003, 0.002, -0.002)
H16: at (-1.489, -1.327, 1.561); force (0.001, 0.003, 0.004)
H17: at (-2.629, -2.490, 0.889); force (0.009, 0.007, 0.000)
H18: at (-3.970, -1.964, -1.880); force (0.007, 0.009, 0.000)
H19: at (-2.370, -1.784, -2.603); force (0.006, -0.008, 0.001)
H20: at (-3.565, -0.501, -2.774); force (-0.005, 0.008, -0.005)
H21: at (-3.621, 0.924, 1.242); force (0.001, -0.002, 0.002)
H22: at (-4.765, -0.242, 0.574); force (0.012, 0.008, -0.006)
H23: at (-4.365, 1.218, -0.328); force (0.002, 0.007, -0.007)
H24: at (-1.433, 1.591, -1.600); force (0.004, -0.012, 0.009)
H25: at (0.326, -0.120, 0.201); force (0.007, -0.013, 0.014)
H26: at (0.780, 2.452, -1.475); force (-0.009, -0.003, -0.003)
H27: at (3.098, 2.502, -0.760); force (-1.681, -1.984, 0.873)
H28: at (2.317, -0.143, 0.882); force (-0.002, 0.025, -0.019)
H29: at (4.908, 1.460, 0.553); force (-0.005, 0.006, -0.005)

# C=C(C)[C@H]1N[C@@H]1c1ccc(C)cc1

C1: at (-0.578, -3.638, 2.214); force (-0.039, 0.019, -0.009)
C2: at (-1.022, -2.431, 1.855); force (0.009, -0.042, 0.008)
C3: at (-2.482, -2.102, 1.761); force (-0.015, 0.008, 0.011)
C4: at (-0.114, -1.309, 1.512); force (0.000, 0.017, 0.010)
N5: at (1.308, -1.498, 1.246); force (-0.004, -0.011, -0.008)
C6: at (0.414, -1.174, 0.122); force (-0.019, -0.042, -0.001)
C7: at (0.572, 0.150, -0.525); force (0.057, 0.121, 0.021)
C8: at (1.294, 1.174, 0.088); force (-0.008, -0.001, -0.008)
C9: at (1.389, 2.422, -0.513); force (-0.025, -0.122, 0.037)
C10: at (0.774, 2.684, -1.739); force (-0.165, 0.202, -0.400)
C11: at (0.900, 4.035, -2.385); force (0.016, 0.065, -0.015)
C12: at (0.061, 1.656, -2.347); force (-1.779, 0.588, -3.470)
C13: at (-0.039, 0.403, -1.750); force (-0.196, 0.000, -0.350)
H14: at (0.476, -3.856, 2.315); force (0.022, -0.004, -0.002)
H15: at (-1.268, -4.440, 2.433); force (0.009, 0.012, -0.001)
H16: at (-2.740, -1.787, 0.749); force (0.003, -0.004, 0.002)
H17: at (-3.099, -2.956, 2.032); force (0.007, 0.007, -0.009)
H18: at (-2.730, -1.272, 2.425); force (0.001, -0.004, -0.001)
H19: at (-0.329, -0.374, 2.020); force (0.000, -0.006, -0.007)
H20: at (1.522, -2.488, 1.219); force (0.005, 0.017, 0.000)
H21: at (0.154, -1.990, -0.543); force (0.003, 0.010, 0.001)
H22: at (1.789, 0.976, 1.029); force (0.006, -0.005, 0.012)
H23: at (1.955, 3.206, -0.024); force (-0.015, 0.003, -0.033)
H24: at (1.922, 4.211, -2.724); force (-0.002, -0.008, 0.006)
H25: at (0.647, 4.830, -1.684); force (0.004, -0.010, 0.008)
H26: at (0.242, 4.120, -3.248); force (0.019, -0.035, 0.044)
H27: at (-0.566, 1.887, -3.586); force (2.099, -0.767, 4.136)
H28: at (-0.598, -0.383, -2.242); force (0.006, -0.008, 0.016)